**Proton affinities, computed (isolated molecules, 298.15 K, ±2 kJ/mol)**

O=C(O)c1ccccn1

{"ion_formed": "O=C(O)c1cccc[nH+]1", "atom": "N", "proton_affinity_kj_per_mol": 913.0}
{"ion_formed": "OC(=[OH+])c1ccccn1", "atom": "O", "proton_affinity_kj_per_mol": 844.8}

CC(C)(C)c1ccccc1C(=O)Cl

{"ion_formed": "CC(C)(C)c1ccccc1C(=[OH+])Cl", "atom": "O", "proton_affinity_kj_per_mol": 795.3}

C=CC=C(C(=O)CO)c1ccc([N+](=O)[O-])cc1

{"ion_formed": "C=CC=C(C(=[OH+])CO)c1ccc([N+](=O)[O-])cc1", "atom": "O", "proton_affinity_kj_per_mol": 866.7}

CC(=O)OC(CCl)CC1CC1

{"ion_formed": "CC(=[OH+])OC(CCl)CC1CC1", "atom": "O", "proton_affinity_kj_per_mol": 839.9}
{"ion_formed": "CC(=O)[OH+]C(CCl)CC1CC1", "atom": "O", "proton_affinity_kj_per_mol": 774.3}

CN(C)C12CCC(S(=O)(=O)c3nnco3)CCCC1COCO2

{"ion_formed": "C[NH+](C)C12CCC(S(=O)(=O)c3nnco3)CCCC1COCO2", "atom": "N", "proton_affinity_kj_per_mol": 959.8}
{"ion_formed": "CN(C)C12CCC(S(=O)(=O)c3[nH+]nco3)CCCC1COCO2", "atom": "N", "proton_affinity_kj_per_mol": 864.6}
{"ion_formed": "CN(C)C12CCC(S(=O)(=O)c3n[nH+]co3)CCCC1COCO2", "atom": "N", "proton_affinity_kj_per_mol": 836.7}
{"ion_formed": "CN(C)C12CCC(S(=O)(=[OH+])c3nnco3)CCCC1COCO2", "atom": "O", "proton_affinity_kj_per_mol": 790.1}

CCOc1cc(C(N)=O)c(S(C)(=O)=O)cc1F

{"ion_formed": "CCOc1cc(C(N)=[OH+])c(S(C)(=O)=O)cc1F", "atom": "O", "proton_affinity_kj_per_mol": 899.5}
{"ion_formed": "CC[OH+]c1cc(C(N)=O)c(S(C)(=O)=O)cc1F", "atom": "O", "proton_affinity_kj_per_mol": 760.9}

CC(C)n1ccc(F)n1

{"ion_formed": "CC(C)n1ccc(F)[nH+]1", "atom": "N", "proton_affinity_kj_per_mol": 892.4}

COOc1ncccc1C(N)=O

{"ion_formed": "COOc1[nH+]cccc1C(N)=O", "atom": "N", "proton_affinity_kj_per_mol": 920.3}
{"ion_formed": "COOc1ncccc1C(N)=[OH+]", "atom": "O", "proton_affinity_kj_per_mol": 893.7}